## Computed bonds broken and formed (isolated molecules, 298.15 K, bond dissociation enthalpies in kJ/mol, machine-learned potential, ±2 kJ/mol)

NCC1COC(F)C1 + methane, C -> CC1COC(F)C1 + methylamine, CN
Broken: C-C in NCC1COC(F)C1 339.0, C-H in methane, C 438.0
Formed: C-C in CC1COC(F)C1 369.6, C-H in methylamine, CN 387.8
ΔH = 777.0 - 757.4 = 19.6 kJ/mol